Geometry (computed, isolated molecules, Å, at the energy minimum)

C[Si](C)(C)c1nc2cccnc2c(F)c1[Si](C)(C)C, C14H21FN2Si2:

Rotational constants (GHz): 0.404, 0.274, 0.183

40
C[Si](C)(C)c1nc2cccnc2c(F)c1[Si](C)(C)C
C 2.850 1.195 -0.357
Si 1.332 1.004 -1.439
C 1.936 0.197 -3.007
C 0.549 2.638 -1.894
C 0.015 -0.157 -0.686
N -0.485 -0.882 -1.681
C -1.388 -1.860 -1.413
C -1.940 -2.612 -2.475
C -2.816 -3.620 -2.175
C -3.134 -3.874 -0.820
N -2.646 -3.198 0.195
C -1.783 -2.193 -0.105
C -1.233 -1.391 0.922
F -1.588 -1.711 2.168
C -0.386 -0.334 0.693
Si 0.078 0.768 2.174
C 0.217 2.562 1.664
C 1.647 0.131 2.959
C -1.287 0.759 3.451
H 3.287 0.213 -0.165
H 2.698 1.688 0.599
H 3.591 1.773 -0.914
H 2.736 0.799 -3.443
H 1.133 0.101 -3.735
H 2.330 -0.801 -2.811
H 1.286 3.289 -2.367
H -0.248 2.459 -2.617
H 0.120 3.171 -1.048
H -1.648 -2.372 -3.487
H -3.264 -4.225 -2.950
H -3.823 -4.673 -0.574
H 0.391 3.144 2.572
H 1.010 2.801 0.964
H -0.728 2.903 1.238
H 2.484 0.100 2.264
H 1.485 -0.880 3.336
H 1.929 0.760 3.805
H -2.269 0.873 2.990
H -1.301 -0.153 4.043
H -1.135 1.605 4.124

C[Si](C)(C)c1ncc(C#N)c(NO)n1, C8H12N4OSi:

Rotational constants (GHz): 1.079, 0.372, 0.304

26
C[Si](C)(C)c1ncc(C#N)c(NO)n1
C -1.385 1.957 -1.349
Si -0.839 0.191 -1.564
C -2.291 -0.971 -1.657
C 0.274 -0.014 -3.041
C 0.168 -0.316 -0.033
N 0.682 -1.555 -0.060
C 1.374 -1.944 1.015
C 1.580 -1.128 2.113
C 2.303 -1.543 3.268
N 2.868 -1.821 4.241
C 1.017 0.164 2.044
N 1.212 1.085 3.017
O 0.401 2.222 2.962
N 0.309 0.554 0.983
H -2.008 2.068 -0.461
H -1.965 2.289 -2.211
H -0.528 2.623 -1.242
H -1.946 -2.004 -1.703
H -2.892 -0.771 -2.546
H -2.937 -0.868 -0.785
H 1.133 0.656 -2.988
H -0.265 0.205 -3.964
H 0.644 -1.037 -3.095
H 1.779 -2.948 1.006
H 1.323 0.774 3.969
H -0.012 2.131 2.082

C[Si](C)(C)c1ncc(C(=O)C#N)s1, C8H10N2OSSi:

Rotational constants (GHz): 1.522, 0.312, 0.282

23
C[Si](C)(C)c1ncc(C(=O)C#N)s1
C 0.232 1.810 2.148
Si 0.407 1.586 0.308
C -0.751 2.678 -0.650
C 2.171 1.809 -0.241
C -0.078 -0.199 -0.088
N -0.283 -0.620 -1.324
C -0.597 -1.941 -1.344
C -0.639 -2.559 -0.115
C -0.948 -3.948 0.177
O -0.978 -4.441 1.282
C -1.240 -4.776 -1.013
N -1.464 -5.415 -1.952
S -0.268 -1.425 1.114
H 0.523 2.821 2.436
H -0.798 1.655 2.473
H 0.868 1.116 2.700
H -0.481 3.729 -0.532
H -1.780 2.552 -0.314
H -0.709 2.430 -1.710
H 2.273 1.575 -1.301
H 2.844 1.158 0.317
H 2.493 2.840 -0.088
H -0.799 -2.436 -2.283